## Bond strengths (calculated, isolated molecules, 298.15 K, ±2 kJ/mol)

### COC(=O)c1ccc(C(=O)OC)nc1

{"bond": "C-H", "radicals_formed": "COC(=O)c1c[c]c(C(=O)OC)nc1 + hydrogen atom, [H]", "bond_dissociation_enthalpy_kj_per_mol": 482}
{"bond": "C-H", "radicals_formed": "COC(=O)c1[c]cc(C(=O)OC)nc1 + hydrogen atom, [H]", "bond_dissociation_enthalpy_kj_per_mol": 476}
{"bond": "C-H", "radicals_formed": "COC(=O)c1[c]nc(C(=O)OC)cc1 + hydrogen atom, [H]", "bond_dissociation_enthalpy_kj_per_mol": 453}
{"bond": "C-C", "radicals_formed": "CO[C]=O + COC(=O)c1cc[c]cn1", "bond_dissociation_enthalpy_kj_per_mol": 450}
{"bond": "C-O", "radicals_formed": "methoxy radical, C[O] + COC(=O)c1ccc([C]=O)cn1", "bond_dissociation_enthalpy_kj_per_mol": 425}
{"bond": "C-O", "radicals_formed": "COC(=O)c1ccc([C]=O)nc1 + methoxy radical, C[O]", "bond_dissociation_enthalpy_kj_per_mol": 422}
{"bond": "C-C", "radicals_formed": "COC(=O)c1cc[c]nc1 + CO[C]=O", "bond_dissociation_enthalpy_kj_per_mol": 418}
{"bond": "C-H", "radicals_formed": "[CH2]OC(=O)c1ccc(C(=O)OC)nc1 + hydrogen atom, [H]", "bond_dissociation_enthalpy_kj_per_mol": 416}
{"bond": "C-H", "radicals_formed": "[CH2]OC(=O)c1ccc(C(=O)OC)cn1 + hydrogen atom, [H]", "bond_dissociation_enthalpy_kj_per_mol": 415}
{"bond": "C-O", "radicals_formed": "methyl radical, [CH3] + COC(=O)c1ccc(C([O])=O)cn1", "bond_dissociation_enthalpy_kj_per_mol": 373}
{"bond": "C-O", "radicals_formed": "COC(=O)c1ccc(C([O])=O)nc1 + methyl radical, [CH3]", "bond_dissociation_enthalpy_kj_per_mol": 368}

### COC(=O)c1ccc(C(C)(C)C)nc1

{"bond": "C-H", "radicals_formed": "COC(=O)c1[c]cc(C(C)(C)C)nc1 + hydrogen atom, [H]", "bond_dissociation_enthalpy_kj_per_mol": 473}
{"bond": "C-H", "radicals_formed": "COC(=O)c1c[c]c(C(C)(C)C)nc1 + hydrogen atom, [H]", "bond_dissociation_enthalpy_kj_per_mol": 469}
{"bond": "C-C", "radicals_formed": "CO[C]=O + CC(C)(C)c1cc[c]cn1", "bond_dissociation_enthalpy_kj_per_mol": 454}
{"bond": "C-H", "radicals_formed": "COC(=O)c1[c]nc(C(C)(C)C)cc1 + hydrogen atom, [H]", "bond_dissociation_enthalpy_kj_per_mol": 449}
{"bond": "C-H", "radicals_formed": "[CH2]C(C)(C)c1ccc(C(=O)OC)cn1 + hydrogen atom, [H]", "bond_dissociation_enthalpy_kj_per_mol": 429}
{"bond": "C-O", "radicals_formed": "methoxy radical, C[O] + CC(C)(C)c1ccc([C]=O)cn1", "bond_dissociation_enthalpy_kj_per_mol": 422}
{"bond": "C-H", "radicals_formed": "[CH2]OC(=O)c1ccc(C(C)(C)C)nc1 + hydrogen atom, [H]", "bond_dissociation_enthalpy_kj_per_mol": 415}
{"bond": "C-C", "radicals_formed": "COC(=O)c1cc[c]nc1 + tert-butyl radical, C[C](C)C", "bond_dissociation_enthalpy_kj_per_mol": 404}
{"bond": "C-O", "radicals_formed": "methyl radical, [CH3] + CC(C)(C)c1ccc(C([O])=O)cn1", "bond_dissociation_enthalpy_kj_per_mol": 370}
{"bond": "C-C", "radicals_formed": "COC(=O)c1ccc([C](C)C)nc1 + methyl radical, [CH3]", "bond_dissociation_enthalpy_kj_per_mol": 314}